Heats of reaction, calculated (isolated molecules, 298.15 K, ±0.6 kcal/mol)

reaction	type	heat of reaction (kcal/mol)	Gibbs energy of reaction (kcal/mol)
ethyl acetate (CCOC(C)=O) + methanethiol (CS) -> CCOC(=O)CS + methane (C)	reverse of the exchange of groups with methane	-1.0	1.6
CC(Cl)OC(=O)CS + hydrogen chloride (Cl) -> CCOC(=O)CS + chlorine (ClCl)	reverse of the chlorination of a saturated carbon	30.3	29.5
CN(C)C(Cl)S(C)=O + hydrogen chloride (Cl) -> CN(C)CS(C)=O + chlorine (ClCl)	reverse of the chlorination of a saturated carbon	32.3	31.9
CN(C)CS(=O)CCl + hydrogen chloride (Cl) -> CN(C)CS(C)=O + chlorine (ClCl)	reverse of the chlorination of a saturated carbon	26.1	25.2